A distorted molecule: calculated positions (Å) and forces (eV/Å, ±0.009); atoms in the order of the SMILES, hydrogens last

**S/C=C/C=N/Cl**

Energy above the relaxed shape: 0.325 eV

10
positions, forces
S -0.426 -1.890 2.165 -0.394 0.222 0.660
C -0.008 -1.061 0.742 2.695 -4.735 -2.288
C -0.192 0.138 0.298 -0.940 2.966 -0.100
C 0.271 0.625 -0.982 0.042 -0.047 -0.057
N 0.021 1.842 -1.306 0.006 -0.087 0.048
Cl 0.643 2.257 -2.863 0.001 -0.008 0.006
H -1.038 -0.825 2.696 -0.121 -0.115 0.325
H 0.589 -1.798 0.022 -1.249 1.506 1.533
H -0.732 0.832 0.929 -0.045 0.323 -0.129
H 0.817 -0.052 -1.636 0.006 -0.023 0.003